Bond lengths and angles, calculated (gas phase, atoms numbered as in the SMILES, hydrogens last):

CS[C@H]1C(=O)OC[C@@H]1CCO:

bond: length (Å)
C1-S2: 1.803
S2-C3: 1.804
C3-C4: 1.525
C4=O5: 1.195
C4-O6: 1.351
O6-C7: 1.434
C7-C8: 1.529
C8-C9: 1.522
C9-C10: 1.522
C10-O11: 1.415
C8-C3: 1.530

angle: value (degrees)
C1-S2-C3: 100.4
S2-C3-C4: 112.0
S2-C3-C8: 112.0
C4-C3-C8: 104.0
C3-C4-O5: 127.8
C3-C4-O6: 109.7
O5-C4-O6: 122.6
C4-O6-C7: 110.3
O6-C7-C8: 106.8
C7-C8-C9: 111.6
C7-C8-C3: 101.4
C9-C8-C3: 117.0
C8-C9-C10: 115.7
C9-C10-O11: 113.0

CS[C@H]1C(=O)OC[C@H]1S(C)(=O)=O:

bond: length (Å)
C1-S2: 1.804
S2-C3: 1.823
C3-C4: 1.524
C4=O5: 1.195
C4-O6: 1.352
O6-C7: 1.434
C7-C8: 1.532
C8-S9: 1.789
S9-C10: 1.762
S9=O11: 1.433
S9=O12: 1.432
C8-C3: 1.525

angle: value (degrees)
C1-S2-C3: 98.1
S2-C3-C4: 108.3
S2-C3-C8: 114.1
C4-C3-C8: 100.9
C3-C4-O5: 127.2
C3-C4-O6: 109.8
O5-C4-O6: 123.0
C4-O6-C7: 110.8
O6-C7-C8: 104.2
C7-C8-S9: 110.5
C7-C8-C3: 102.3
S9-C8-C3: 120.1
C8-S9-C10: 103.9
C8-S9-O11: 105.8

CS[C@H]1C(=O)OC[C@H]1[N+](=O)[O-]:

bond: length (Å)
C1-S2: 1.801
S2-C3: 1.818
C3-C4: 1.520
C4=O5: 1.194
C4-O6: 1.357
O6-C7: 1.435
C7-C8: 1.523
C8-N9: 1.493
N9=O10: 1.220
N9-O11: 1.218
C8-C3: 1.520

angle: value (degrees)
C1-S2-C3: 98.4
S2-C3-C4: 108.1
S2-C3-C8: 111.2
C4-C3-C8: 100.7
C3-C4-O5: 127.5
C3-C4-O6: 109.5
O5-C4-O6: 123.0
C4-O6-C7: 110.6
O6-C7-C8: 103.4
C7-C8-N9: 114.5
C7-C8-C3: 102.4
N9-C8-C3: 113.5
C8-N9-O10: 118.3
C8-N9-O11: 115.7

CS[C@H]1C(=O)OC[C@@H]1[N+](=O)[O-]:

bond: length (Å)
C1-S2: 1.801
S2-C3: 1.816
C3-C4: 1.519
C4=O5: 1.193
C4-O6: 1.359
O6-C7: 1.427
C7-C8: 1.530
C8-N9: 1.503
N9=O10: 1.220
N9-O11: 1.220
C8-C3: 1.514

angle: value (degrees)
C1-S2-C3: 99.8
S2-C3-C4: 109.3
S2-C3-C8: 107.4
C4-C3-C8: 103.1
C3-C4-O5: 127.7
C3-C4-O6: 109.4
O5-C4-O6: 122.9
C4-O6-C7: 110.8
O6-C7-C8: 105.8
C7-C8-N9: 108.3
C7-C8-C3: 102.4
N9-C8-C3: 111.2
C8-N9-O10: 118.0
C8-N9-O11: 116.0

CS[C@H]1C(=O)OC[C@@H]1c1ccc(C#N)cc1:

bond: length (Å)
C1-S2: 1.801
S2-C3: 1.814
C3-C4: 1.517
C4=O5: 1.196
C4-O6: 1.355
O6-C7: 1.436
C7-C8: 1.533
C8-C9: 1.509
C9:C10: 1.397
C10:C11: 1.387
C11:C12: 1.395
C12-C13: 1.434
C13#N14: 1.158
C12:C15: 1.395
C15:C16: 1.387
C8-C3: 1.534
C16:C9: 1.395

angle: value (degrees)
C1-S2-C3: 100.4
S2-C3-C4: 109.1
S2-C3-C8: 109.0
C4-C3-C8: 103.1
C3-C4-O5: 127.7
C3-C4-O6: 109.5
O5-C4-O6: 122.7
C4-O6-C7: 110.5
O6-C7-C8: 106.1
C7-C8-C9: 114.1
C7-C8-C3: 100.9
C9-C8-C3: 111.2
C8-C9-C10: 121.8
C8-C9-C16: 119.2

CS[C@H]1C(=O)OC[C@H]1c1ccc(C)cc1:

bond: length (Å)
C1-S2: 1.803
S2-C3: 1.817
C3-C4: 1.517
C4=O5: 1.197
C4-O6: 1.354
O6-C7: 1.435
C7-C8: 1.527
C8-C9: 1.506
C9:C10: 1.396
C10:C11: 1.387
C11:C12: 1.396
C12-C13: 1.502
C12:C14: 1.391
C14:C15: 1.393
C8-C3: 1.533
C15:C9: 1.391

angle: value (degrees)
C1-S2-C3: 99.7
S2-C3-C4: 109.0
S2-C3-C8: 110.5
C4-C3-C8: 101.8
C3-C4-O5: 127.8
C3-C4-O6: 109.5
O5-C4-O6: 122.7
C4-O6-C7: 110.0
O6-C7-C8: 105.0
C7-C8-C9: 116.2
C7-C8-C3: 100.6
C9-C8-C3: 116.9
C8-C9-C10: 119.5
C8-C9-C15: 122.3